Calculated bond dissociation enthalpy by substituent (gas phase, 298.15 K, machine-learned potential, ±0.5 kcal/mol)

| substituent | molecule | product | bond dissociation enthalpy (kcal/mol) |
| --- | --- | --- | --- |
| carbamoyl | COCc1cccc(C(N)=O)c1 | COCc1[c]c(C(N)=O)ccc1 + [H] | 111.1 |
| vinyl | C=Cc1cccc(COC)c1 | C=Cc1[c]c(COC)ccc1 + [H] | 112.1 |
| methyl | COCc1cccc(C)c1 | COCc1[c]c(C)ccc1 + [H] | 112.5 |
| 2-hydroxyethyl | COCc1cccc(CCO)c1 | COCc1[c]c(CCO)ccc1 + [H] | 112.6 |
| H | methoxymethylbenzene (COCc1ccccc1) | COCc1[c]cccc1 + [H] | 112.6 |
| trifluoromethoxy | COCc1cccc(OC(F)(F)F)c1 | COCc1[c]c(OC(F)(F)F)ccc1 + [H] | 114.1 |